Distorted molecules, calculated positions (Å), displacements from the relaxed shape (Å), forces (eV/Å, ±0.009) and work on the way back, half of force times distance (eV). Atoms in the order of the SMILES, hydrogens last

**C#CC[C@H](O)/C=C\c1ccco1**

22
positions, displacements, forces, work
C 1.780 0.704 3.608 0.000 0.000 0.000 0.017 0.053 0.066 0.000
C 1.489 0.057 2.633 0.000 0.000 0.000 -0.016 -0.038 -0.058 0.000
C 1.038 -0.721 1.482 0.000 0.000 0.000 0.004 -0.014 0.006 0.000
C -0.489 -0.624 1.329 0.000 0.000 0.000 0.005 0.028 0.014 0.000
O -1.138 -1.083 2.504 0.000 0.000 0.000 0.009 0.003 0.012 0.000
C -0.969 -1.501 0.217 0.000 0.000 0.000 0.001 -0.002 0.005 0.000
C -0.990 -1.222 -1.094 0.000 0.000 0.000 -0.010 0.005 -0.062 0.000
C -0.578 -0.012 -1.765 0.000 0.000 0.000 0.030 0.208 -0.353 0.000
C -0.666 0.347 -3.079 0.000 0.000 0.000 0.356 1.159 -0.759 0.000
C -0.100 1.704 -3.256 0.007 0.048 -0.070 -0.482 -3.986 6.663 0.331
C 0.284 1.997 -1.935 0.000 0.000 0.000 -0.306 0.143 -1.931 0.000
O 0.009 0.997 -1.054 0.000 0.000 0.000 0.060 0.369 -0.519 0.000
H 2.067 1.276 4.455 0.000 0.000 0.000 -0.003 -0.016 -0.017 0.000
H 1.311 -1.769 1.615 0.000 0.000 0.000 0.004 0.006 0.001 0.000
H 1.513 -0.357 0.572 0.000 0.000 0.000 -0.002 0.001 0.002 0.000
H -0.747 0.419 1.136 0.000 0.000 0.000 -0.004 -0.005 0.004 0.000
H -0.781 -0.583 3.244 0.000 0.000 0.000 -0.005 -0.007 -0.021 0.000
H -1.320 -2.473 0.541 0.000 0.000 0.000 0.000 -0.003 -0.002 0.000
H -1.364 -1.979 -1.770 0.000 0.000 0.000 -0.001 0.000 0.003 0.000
H -1.087 -0.255 -3.865 0.000 0.000 0.000 -0.037 -0.107 0.040 0.000
H -0.010 2.260 -4.070 0.000 0.000 0.000 0.359 2.202 -3.219 0.000
H 0.752 2.869 -1.519 0.000 0.000 0.000 0.024 0.001 0.122 0.000

Sum of the work: 0.331 eV. Energy above the relaxed shape: 0.321 eV

**C=C(CN)CO/C=C\c1ccc([N+](=O)[O-])cc1**

31
positions, displacements, forces, work
C 1.292 0.210 2.469 0.000 0.000 0.000 -0.009 0.000 -0.004 0.000
C 2.395 -0.219 1.857 0.000 0.000 0.000 0.011 -0.005 0.005 0.000
C 3.707 -0.362 2.575 0.000 0.000 0.000 0.011 -0.008 -0.011 0.000
N 4.727 0.460 1.920 0.000 0.000 0.000 -0.001 0.015 0.008 0.000
C 2.431 -0.583 0.400 0.000 0.000 0.000 0.013 -0.013 0.007 0.000
O 1.155 -0.533 -0.224 0.000 0.000 0.000 -0.026 0.023 -0.015 0.000
C 0.358 -1.594 0.028 0.000 0.000 0.000 0.006 -0.042 0.011 0.000
C -0.935 -1.664 -0.323 0.000 0.000 0.000 0.032 0.007 0.015 0.000
C -1.759 -0.658 -0.982 0.000 0.000 0.000 0.486 0.460 -0.063 0.000
C -1.286 0.603 -1.379 0.000 0.000 0.000 0.491 -0.776 0.462 0.000
C -2.128 1.514 -1.997 0.000 0.000 0.000 4.844 1.873 0.583 0.000
C -3.344 1.192 -2.207 0.106 0.028 0.017 -8.502 -2.979 -1.163 0.502
N -4.338 2.125 -2.880 0.000 0.000 0.000 1.086 0.315 0.175 0.000
O -5.496 1.785 -3.079 0.000 0.000 0.000 0.533 -0.219 0.250 0.000
O -3.871 3.212 -3.191 0.000 0.000 0.000 -0.202 0.151 -0.120 0.000
C -3.955 -0.072 -1.850 0.000 0.000 0.000 1.788 0.896 0.130 0.000
C -3.104 -0.971 -1.232 0.000 0.000 0.000 -0.685 0.064 -0.216 0.000
H 0.353 0.307 1.944 0.000 0.000 0.000 0.000 -0.001 0.003 0.000
H 1.313 0.469 3.519 0.000 0.000 0.000 0.000 0.000 0.000 0.000
H 4.041 -1.401 2.510 0.000 0.000 0.000 -0.010 0.007 0.005 0.000
H 3.558 -0.132 3.635 0.000 0.000 0.000 -0.001 0.004 -0.002 0.000
H 4.519 1.441 2.064 0.000 0.000 0.000 0.006 -0.011 -0.003 0.000
H 5.635 0.289 2.330 0.000 0.000 0.000 -0.005 -0.002 -0.002 0.000
H 2.863 -1.582 0.276 0.000 0.000 0.000 -0.002 0.002 0.004 0.000
H 3.065 0.111 -0.146 0.000 0.000 0.000 -0.003 0.003 0.001 0.000
H 0.836 -2.426 0.535 0.000 0.000 0.000 -0.012 0.016 -0.009 0.000
H -1.423 -2.596 -0.073 0.000 0.000 0.000 -0.002 -0.001 -0.004 0.000
H -0.255 0.865 -1.203 0.000 0.000 0.000 -0.017 -0.021 0.005 0.000
H -1.774 2.485 -2.305 0.000 0.000 0.000 0.100 0.027 0.018 0.000
H -4.989 -0.309 -2.045 0.000 0.000 0.000 0.054 0.254 -0.091 0.000
H -3.484 -1.939 -0.933 0.000 0.000 0.000 0.018 -0.038 0.019 0.000

Sum of the work: 0.502 eV. Energy above the relaxed shape: 0.473 eV

**C=C/C=C(/C(=O)C(=C)C)c1ccc(OC)cc1**

33
positions, displacements, forces, work
C 1.185 2.036 3.425 -0.022 0.022 -0.030 0.579 -1.630 1.008 0.039
C 0.754 1.223 2.400 -0.036 0.009 -0.064 1.451 -0.624 3.595 0.144
C 0.216 1.761 1.209 -0.039 0.022 -0.013 0.151 0.856 -0.189 -0.008
C -0.185 1.046 0.167 -0.033 0.042 0.004 -0.261 -3.505 -1.254 0.072
C -0.846 1.657 -1.012 0.029 -0.032 -0.057 0.338 2.159 0.829 0.053
O -1.830 1.206 -1.526 0.031 0.027 -0.070 -1.260 -1.463 -0.686 0.015
C -0.429 3.025 -1.481 -0.032 0.018 -0.005 3.306 -1.120 0.954 0.065
C 0.876 3.373 -1.398 -0.007 -0.008 -0.036 -1.340 -2.352 1.061 0.005
C -1.384 3.800 -2.201 0.029 0.004 0.042 -1.738 3.076 -1.896 0.059
C -0.046 -0.570 0.126 -0.050 -0.103 0.034 5.081 6.949 0.518 0.476
C -1.089 -1.308 -0.188 -0.015 0.014 -0.060 -0.720 -3.268 0.815 0.042
C -0.902 -2.687 -0.124 -0.005 0.016 0.063 0.393 -0.561 -1.355 0.048
C 0.435 -3.230 -0.051 0.060 0.016 -0.013 -6.057 -1.505 -0.074 0.193
O 0.663 -4.551 -0.094 0.008 0.024 -0.010 0.166 -1.323 -0.037 0.015
C -0.440 -5.422 -0.310 -0.008 0.025 0.010 0.222 -0.977 -1.531 0.021
C 1.429 -2.432 0.203 -0.037 -0.031 0.030 5.188 4.718 0.458 0.162
C 1.331 -0.988 0.261 0.054 0.045 0.024 -6.846 -5.853 -0.865 0.327
H 1.604 1.614 4.439 0.010 0.004 0.060 -0.914 0.705 -2.310 0.072
H 1.215 3.110 3.346 0.046 0.019 -0.011 -0.203 0.183 -0.109 0.002
H 0.883 0.123 2.637 0.046 -0.017 0.055 -0.554 1.340 -0.874 0.048
H 0.159 2.850 1.179 0.026 0.035 0.003 -0.086 -0.219 -0.068 0.005
H 1.179 4.266 -1.787 -0.050 -0.034 0.029 0.941 2.180 -0.969 0.075
H 1.603 2.712 -0.936 -0.005 -0.062 -0.094 -0.094 0.196 -0.047 0.004
H -0.998 4.823 -2.621 -0.006 0.082 -0.043 -0.273 -1.812 1.099 0.097
H -2.253 4.059 -1.533 0.039 0.066 0.097 0.440 -0.502 -1.056 0.059
H -1.662 3.263 -3.135 0.093 0.034 -0.029 -0.499 0.189 0.867 0.033
H -2.041 -0.883 -0.272 0.021 0.025 -0.018 -1.142 0.415 -0.313 0.004
H -1.788 -3.273 -0.356 -0.030 0.060 -0.006 0.444 -0.331 0.229 0.017
H -0.907 -5.224 -1.334 -0.003 0.013 -0.052 0.344 -0.105 1.470 0.039
H -1.166 -5.402 0.501 0.012 -0.030 0.029 -0.103 0.362 -0.103 0.008
H -0.045 -6.477 -0.352 -0.029 -0.028 -0.020 -0.101 1.257 0.087 0.017
H 2.437 -2.834 0.263 -0.013 0.003 -0.014 -0.170 -0.222 0.079 0.000
H 2.131 -0.431 0.391 0.002 -0.047 0.000 3.321 2.789 0.667 0.062

Sum of the work: 2.272 eV. Energy above the relaxed shape: 2.274 eV

**FC(F)(F)c1ccc([SiH3])o1**

15
positions, displacements, forces, work
F 2.796 1.295 -1.622 -0.013 0.000 -0.009 0.565 0.746 0.383 0.005
C 2.423 0.248 -0.920 0.033 0.032 0.030 -1.416 -1.567 -0.546 0.057
F 3.212 0.011 0.125 0.013 -0.027 0.026 0.111 0.516 -0.234 0.009
F 2.559 -0.806 -1.756 0.012 0.038 -0.009 0.163 -0.104 0.286 0.002
C 0.976 0.394 -0.537 0.003 -0.004 -0.001 0.776 -0.856 0.289 -0.003
C 0.135 1.413 -0.729 0.026 -0.012 -0.020 -0.916 1.037 0.143 0.020
C -1.073 1.028 -0.074 0.029 0.024 0.005 -0.570 -1.232 0.380 0.022
C -0.883 -0.265 0.429 0.001 -0.021 0.003 -0.853 2.338 -0.744 0.026
Si -2.002 -1.404 1.342 -0.035 0.021 -0.026 1.026 -0.588 0.746 0.034
O 0.364 -0.632 0.131 -0.043 -0.009 -0.012 1.975 -0.321 -0.286 0.039
H 0.319 2.349 -1.242 0.006 -0.002 -0.027 0.094 -0.307 0.167 0.002
H -2.006 1.567 -0.004 0.017 0.011 0.007 0.195 0.076 -0.055 -0.002
H -3.258 -0.749 1.522 0.011 0.004 0.007 -0.783 0.408 0.012 0.003
H -1.395 -1.727 2.670 -0.013 -0.018 -0.019 -0.187 0.142 -0.278 -0.003
H -2.106 -2.662 0.622 0.014 0.022 0.003 -0.182 -0.288 -0.265 0.005

Sum of the work: 0.217 eV. Energy above the relaxed shape: 0.217 eV